Bond strengths, computed (isolated molecules, 298.15 K, from a machine-learned potential, ±0.4 kcal/mol)

C#CCC(O)S:

| bond | radicals formed | bond dissociation enthalpy (kcal/mol) |
| --- | --- | --- |
| C-S | C#CC[CH]O + [SH] | 72.1 |
| C-C | C#C[CH2] + O[CH]S | 73.1 |
| S-H | C#CCC(O)[S] + [H] | 88.4 |
| C-H | C#C[CH]C(O)S + [H] | 90.0 |
| C-O | C#CC[CH]S + [OH] | 91.2 |
| C-H | C#CC[C](O)S + [H] | 92.9 |
| O-H | C#CCC([O])S + [H] | 104.4 |
| C-C | [C]#C + [CH2]C(O)S | 124.3 |
| C-H | [C]#CCC(O)S + [H] | 133.5 |

C#CCC(O)[SiH3]:

| bond | radicals formed | bond dissociation enthalpy (kcal/mol) |
| --- | --- | --- |
| C-C | C#C[CH2] + O[CH][SiH3] | 70.3 |
| C-Si | C#CC[CH]O + [SiH3] | 77.5 |
| C-H | C#C[CH]C(O)[SiH3] + [H] | 88.6 |
| C-H | C#CC[C](O)[SiH3] + [H] | 89.2 |
| C-O | C#CC[CH][SiH3] + [OH] | 89.5 |
| Si-H | C#CCC(O)[SiH2] + [H] | 92.8 |
| O-H | C#CCC([O])[SiH3] + [H] | 98.0 |
| C-C | [C]#C + [CH2]C(O)[SiH3] | 123.7 |
| C-H | [C]#CCC(O)[SiH3] + [H] | 133.0 |

C#CCCC(O)CC:

| bond | radicals formed | bond dissociation enthalpy (kcal/mol) |
| --- | --- | --- |
| C-C | C#C[CH2] + [CH2]C(O)CC | 79.7 |
| C-C | C#CCC[CH]O + [CH2]C | 85.4 |
| C-C | C#CC[CH2] + CC[CH]O | 88.3 |
| C-H | C#C[CH]CC(O)CC + [H] | 89.0 |
| C-C | C#CCCC([CH2])O + [CH3] | 90.1 |
| C-H | C#CCC[C](O)CC + [H] | 93.7 |
| C-O | C#CCC[CH]CC + [OH] | 96.4 |
| C-H | C#CCCC(O)[CH]C + [H] | 99.8 |
| C-H | C#CC[CH]C(O)CC + [H] | 100.7 |
| C-H | C#CCCC(O)C[CH2] + [H] | 100.8 |
| O-H | C#CCCC([O])CC + [H] | 105.6 |
| C-C | [C]#C + [CH2]CC(O)CC | 125.1 |
| C-H | [C]#CCCC(O)CC + [H] | 133.0 |

C#CCCC(O)CO:

| bond | radicals formed | bond dissociation enthalpy (kcal/mol) |
| --- | --- | --- |
| C-C | C#C[CH2] + [CH2]C(O)CO | 79.3 |
| C-C | C#CCC[CH]O + [CH2]O | 84.4 |
| C-C | C#CC[CH2] + O[CH]CO | 87.4 |
| C-H | C#C[CH]CC(O)CO + [H] | 88.8 |
| C-H | C#CCC[C](O)CO + [H] | 94.2 |
| C-H | C#CCCC(O)[CH]O + [H] | 94.8 |
| C-O | C#CCCC([CH2])O + [OH] | 96.0 |
| C-O | C#CCC[CH]CO + [OH] | 98.1 |
| C-H | C#CC[CH]C(O)CO + [H] | 101.3 |
| O-H | C#CCCC(O)C[O] + [H] | 105.4 |
| O-H | C#CCCC([O])CO + [H] | 107.2 |
| C-C | [C]#C + [CH2]CC(O)CO | 125.2 |
| C-H | [C]#CCCC(O)CO + [H] | 133.1 |

C=C(C)C(C)O:

| bond | radicals formed | bond dissociation enthalpy (kcal/mol) |
| --- | --- | --- |
| C-C | C=C(C)[CH]O + [CH3] | 73.4 |
| C-H | C=C(C)[C](C)O + [H] | 81.2 |
| C-O | C=C(C)[CH]C + [OH] | 82.6 |
| C-H | [CH2]C(=C)C(C)O + [H] | 88.6 |
| C-C | C=[C]C + C[CH]O | 94.8 |
| C-C | C=[C]C(C)O + [CH3] | 100.4 |
| C-H | [CH2]C(O)C(=C)C + [H] | 102.6 |
| O-H | C=C(C)C(C)[O] + [H] | 106.5 |
| C-H | [CH]=C(C)C(C)O + [H] | 111.9 |

C=C(C)C(O)CC=O:

| bond | radicals formed | bond dissociation enthalpy (kcal/mol) |
| --- | --- | --- |
| C-C | C=C(C)[CH]O + [CH2]C=O | 67.2 |
| C-H | C=C(C)[C](O)CC=O + [H] | 81.5 |
| C-O | C=C(C)[CH]CC=O + [OH] | 84.1 |
| C-C | [CH2]C(O)C(=C)C + [CH]=O | 85.6 |
| C-H | [CH2]C(=C)C(O)CC=O + [H] | 88.3 |
| C-H | C=C(C)C(O)C[C]=O + [H] | 89.9 |
| C-H | C=C(C)C(O)[CH]C=O + [H] | 93.3 |
| C-C | C=[C]C + O=CC[CH]O | 94.3 |
| C-C | C=[C]C(O)CC=O + [CH3] | 100.8 |
| O-H | C=C(C)C([O])CC=O + [H] | 108.6 |
| C-H | [CH]=C(C)C(O)CC=O + [H] | 111.4 |

C=C(C)CC(O)C(N)=O:

| bond | radicals formed | bond dissociation enthalpy (kcal/mol) |
| --- | --- | --- |
| C-C | [CH2]C(=C)C + NC(=O)[CH]O | 63.7 |
| C-H | C=C(C)C[C](O)C(N)=O + [H] | 82.8 |
| C-C | C=C(C)C[CH]O + N[C]=O | 84.3 |
| C-H | C=C(C)[CH]C(O)C(N)=O + [H] | 87.2 |
| C-H | [CH2]C(=C)CC(O)C(N)=O + [H] | 88.6 |
| C-O | C=C(C)C[CH]C(N)=O + [OH] | 91.9 |
| C-C | C=[C]CC(O)C(N)=O + [CH3] | 98.9 |
| C-C | C=[C]C + [CH2]C(O)C(N)=O | 99.9 |
| C-N | C=C(C)CC(O)[C]=O + [NH2] | 101.7 |
| O-H | C=C(C)CC([O])C(N)=O + [H] | 105.9 |
| C-H | [CH]=C(C)CC(O)C(N)=O + [H] | 112.2 |
| N-H | C=C(C)CC(O)C([NH])=O + [H] | 113.2 |

C=C(C)CC(O)Cl:

| bond | radicals formed | bond dissociation enthalpy (kcal/mol) |
| --- | --- | --- |
| C-C | [CH2]C(=C)C + O[CH]Cl | 75.3 |
| C-Cl | C=C(C)C[CH]O + [Cl] | 82.9 |
| C-H | C=C(C)[CH]C(O)Cl + [H] | 87.7 |
| C-H | [CH2]C(=C)CC(O)Cl + [H] | 88.4 |
| C-H | C=C(C)C[C](O)Cl + [H] | 95.0 |
| C-O | C=C(C)C[CH]Cl + [OH] | 96.7 |
| C-C | C=[C]C + [CH2]C(O)Cl | 99.0 |
| C-C | C=[C]CC(O)Cl + [CH3] | 99.8 |
| O-H | C=C(C)CC([O])Cl + [H] | 106.1 |
| C-H | [CH]=C(C)CC(O)Cl + [H] | 111.5 |